Electron affinities of radicals, computed (isolated molecules, 298.15 K, ±2 kJ/mol)

{"radical": "CC([CH]S(C)(=O)=O)C=[N+]=[N-]", "anion": "CC(C=[N+]=[N-])[CH-]S(C)(=O)=O", "electron_affinity_kj_per_mol": 215.9}
{"radical": "[CH2]S(=O)(=O)CC(C)C=[N+]=[N-]", "anion": "[CH2-]S(=O)(=O)CC(C)C=[N+]=[N-]", "electron_affinity_kj_per_mol": 238.3}
{"radical": "CC(CBr)C([O])=O", "anion": "CC(CBr)C(=O)[O-]", "electron_affinity_kj_per_mol": 367.7}
{"radical": "CC(CBr)C([NH])=O", "anion": "CC(CBr)C([NH-])=O", "electron_affinity_kj_per_mol": 311.7}